**Calculated geometry (gas phase, Å, at the energy minimum)**

26
C11H12N2O
H -0.3938 -3.3103 -0.4785
H 1.0889 -0.2393 -3.4733
H -2.2944 -0.5694 1.7152
H -0.8008 0.1378 -1.2344
C -0.6161 2.3759 1.6548
C 0.0122 -1.8397 1.0602
C -1.4648 0.1204 1.6168
C -0.1890 -0.3737 1.3332
H -1.5544 -1.9734 -0.4256
H -0.7821 3.4370 1.7743
N -0.1646 -0.3497 -1.8440
C -0.4997 -2.2372 -0.3355
C 1.7375 1.1587 -2.0669
H -2.6704 1.8511 2.0035
H 0.0216 1.1564 -3.2631
H 1.8594 0.1621 0.9879
C 0.6578 1.8944 1.3777
C 0.6459 0.4339 -2.7435
C 0.8678 0.5274 1.2219
O 1.3028 -2.0680 -1.9097
C 0.3052 -1.5692 -1.4252
N 2.5755 1.7425 -1.5258
H 1.0694 -2.0938 1.1359
H -0.5232 -2.4346 1.8009
H 1.4881 2.5764 1.2645
C -1.6787 1.4843 1.7786
SMILES: N#CCNC(=O)CCc1ccccc1

25
C8H14O2S
H 1.3601 2.1375 -2.3951
C -0.6961 0.3358 -3.2497
C -0.0435 0.1648 1.5928
H 0.6017 -0.4818 3.6709
S 1.0056 -0.1506 -2.9603
H 2.5103 1.0219 -1.5937
H -0.3304 1.1309 2.0088
H 1.9418 0.7556 0.9551
H -0.7155 1.3200 -3.7143
H -1.1031 -0.4104 -3.9274
C -1.2786 -1.2459 2.6459
C 0.2137 -0.8543 2.7251
C 1.0188 0.3379 0.5360
H -2.1920 -0.0828 0.9189
H 1.2916 -0.6253 0.0922
H -1.8767 -0.6560 3.3386
H -1.0759 -1.3919 0.4695
O 0.9658 -1.3983 -2.1602
H 0.8494 -1.6674 2.3724
O -0.4136 1.9095 -0.5716
C 1.4645 1.2117 -1.8315
H -1.5348 -2.2962 2.7597
C 0.5930 1.2323 -0.5960
H -1.2453 0.3437 -2.3115
C -1.3107 -0.6405 1.2253
SMILES: C[S@](=O)CC(=O)CC1CCC1

19
C4H8BN3O2S
N -0.9659 -0.0601 1.3315
H 0.7156 1.9678 0.5589
O -1.9571 0.6146 3.4754
H 0.6714 -0.7939 -3.7059
H -0.5932 2.5544 3.1630
C 1.4767 -0.6059 -2.9968
B -1.1275 0.8486 2.4139
S -0.8319 -2.2902 -1.0558
H -2.4411 -0.2092 3.4419
H -1.4756 -0.9292 1.2976
C 0.0144 -0.7788 -0.8423
H 0.0660 -3.1118 -0.4914
N 0.6155 1.1578 -0.0253
O -0.4125 2.0162 2.3913
N 1.3004 1.0480 -1.1980
C -0.1621 0.0922 0.2193
H 2.1487 0.1408 -3.4110
C 0.9360 -0.1212 -1.6985
H 2.0220 -1.5403 -2.8676
SMILES: Cc1n[nH]c(NB(O)O)c1S

22
C12H8N2
N -1.1788 2.7816 -1.0404
C 1.3675 -2.4178 -0.9715
C -0.4061 1.6917 -0.9555
C 1.9219 -2.7892 0.2481
C -1.5719 0.8697 0.9450
C -2.3778 1.9922 0.8747
C 0.3162 -0.5099 0.0722
H 2.1076 -2.3027 2.3317
C 0.8727 -0.8923 1.2953
H -3.1787 2.1490 1.5818
C -0.5512 0.6852 0.0096
C 1.6737 -2.0236 1.3821
H -2.7597 3.8031 -0.2321
H 0.1379 -1.0063 -2.0124
H -1.7327 0.1186 1.7059
N 1.4947 1.5653 -2.7282
C -2.1465 2.9171 -0.1391
C 0.6494 1.6212 -1.9396
H 1.5540 -3.0106 -1.8553
H 2.5450 -3.6696 0.3144
H 0.6926 -0.2889 2.1751
C 0.5702 -1.2838 -1.0615
SMILES: N#Cc1ncccc1-c1ccccc1

30
C11H13Cl2NS3
C 0.6789 1.8223 1.9681
H -0.0158 -1.4287 3.6059
S 3.4972 -0.9051 -1.1029
Cl -0.4090 -2.3222 -3.7277
H -0.6754 2.8355 0.6656
H 0.0369 1.4307 -1.0659
C 3.0362 0.1636 -2.3685
H 3.7369 0.8722 -2.7812
H -2.8796 -1.3953 0.2587
C -0.2926 0.8799 -0.1858
H 1.6203 -2.3414 -0.4340
H -2.5525 -0.0722 1.3563
S -0.9120 -1.8058 1.4827
C -1.5109 0.0536 -0.5526
H 0.4976 0.1740 0.0660
C -0.5031 1.8140 1.0056
C -1.3517 -0.8662 -1.7309
C 1.9259 -1.5684 -1.1178
N 1.8068 0.0473 -2.7780
H -1.0463 -0.0780 3.1625
H 1.5594 2.2612 1.4959
C -2.0937 -0.7382 0.6290
C -0.2394 -1.2586 -2.3550
H 0.4433 2.4183 2.8487
C 1.1666 -0.9344 -2.0581
Cl -2.8443 1.2071 -1.0396
S 1.2667 0.1862 2.5003
C -0.2580 -0.7368 2.8015
H -2.2889 -1.2563 -2.1092
H -1.3996 1.5419 1.5605
SMILES: Cl/C(=C/[C@]1(Cl)CCCSCSC1)c1cscn1

30
C11H13Cl2NS3
H -0.6582 -1.7434 -1.6508
H 2.2163 0.4870 -0.3740
H 0.3490 -1.4421 -3.3633
H -1.4118 -1.7039 -0.0691
C 0.2382 0.0440 1.1603
S -0.1355 0.8467 -3.8089
H 0.7991 1.1018 -1.2071
H -1.8951 -0.7274 -3.4301
C -0.2662 2.4395 4.4849
C -1.1515 0.2059 4.6180
C -0.3860 -0.3522 2.2753
C 1.9326 -0.3567 -2.3044
H 1.5482 -0.6935 -4.3846
H -2.4427 0.9471 -3.4325
C 0.9675 -0.5532 -3.4736
C -1.6728 0.2728 -3.0601
N -0.0371 1.8106 3.3735
H 2.6941 0.3542 -2.6299
H 0.0366 3.4589 4.6652
Cl -1.0575 -1.9343 2.4795
Cl 1.3895 -2.2352 0.2146
C 0.4816 -0.6950 -0.1307
H 0.6056 1.0619 1.1985
H 2.4485 -1.3011 -2.1206
C 1.3719 0.1938 -1.0002
S -1.8705 0.2922 -1.2645
C -0.8391 -1.1172 -0.7814
C -0.5409 0.5291 3.4372
S -1.1013 1.5359 5.6864
H -1.6124 -0.7259 4.8923
SMILES: Cl/C(=C\[C@]1(Cl)CCCSCSC1)c1cscn1